**Reaction thermochemistry (computed, gas phase, 298.15 K, from a machine-learned potential, ±0.6 kcal/mol)**

reaction                                                                                                      type                                                   heat of reaction (kcal/mol)  Gibbs energy of reaction (kcal/mol)
Cc1ncc(S)cn1 + O[N+](=O)[O-] (nitric acid) -> Cc1ncc(S)c([N+](=O)[O-])n1 + O (water)                          nitration of the aromatic ring with nitric acid        -25.9                        -23.8
Cc1ncc(S)cn1 + ClCl (chlorine) -> Sc1cnc(CCl)nc1 + Cl (hydrogen chloride)                                     chlorination of a saturated carbon                     -25.4                        -24.2
CC(=O)OCN(C=O)CN + ClCl (chlorine) -> NCN(C=O)COC(=O)CCl + Cl (hydrogen chloride)                             chlorination of a saturated carbon                     -22.0                        -21.2
CC(=O)OCN(C=O)CN + OO (hydrogen peroxide) -> CC(=O)OCN(CN)C(=O)O + O (water)                                  oxidation of the C(=O)-H group with hydrogen peroxide  -81.1                        -80.1
COc1ccc(C(N)COC(C)=O)cc1 + C (methane) -> CCOC(C)=O (ethyl acetate) + COc1ccc(CN)cc1                          exchange of groups with methane                        6.4                          3.3
COc1ccc(C(N)COC(C)=O)cc1 + O[N+](=O)[O-] (nitric acid) -> COc1ccc(C(N)COC(C)=O)c([N+](=O)[O-])c1 + O (water)  nitration of the aromatic ring with nitric acid        -28.0                        -25.3
ONc1ccccc1Br + ClCl (chlorine) -> ONc1ccc(Cl)cc1Br + Cl (hydrogen chloride)                                   chlorination of the aromatic ring                      -28.4                        -28.0
ONc1ccccc1Br + ClCl (chlorine) -> ONc1cccc(Cl)c1Br + Cl (hydrogen chloride)                                   chlorination of the aromatic ring                      -27.3                        -26.7
O=C(O)CN1CC1 + C (methane) -> CC(=O)O (acetic acid) + CN1CC1                                                  exchange of groups with methane                        2.3                          -0.3
O=C(O)CN1CC1 + C (methane) -> CCN1CC1 + O=CO (formic acid)                                                    exchange of groups with methane                        7.5                          5.5
C=CCC=NCN(C)C + O (water) -> CN(C)CN=CCCCO                                                                    addition of water to the C=C bond                      -10.0                        2.0
C=CCC=NCN(C)C + Cl (hydrogen chloride) -> CN(C)CN=CCCCCl                                                      addition of hydrogen chloride to the C=C bond          -15.3                        -4.1